# Bonds broken and formed (computed, gas phase, 298.15 K, bond dissociation enthalpies in kcal/mol, ±0.5 kcal/mol)

CCCCCCCC(C)=O + ammonia, N → CCCCN + CCCC(C)=O
Broken: C-C in CCCCCCCC(C)=O 88.3, N-H in ammonia, N 107.2
Formed: C-N in CCCCN 85.2, C-H in CCCC(C)=O 101.4
ΔH = 195.5 - 186.6 = 8.9 kcal/mol